# Computed reaction thermochemistry (gas phase, 298.15 K, ±0.014 to 0.03 eV)

| reaction | heat of reaction (eV) | Gibbs energy of reaction (eV) | log10 K |
| --- | --- | --- | --- |
| OCOc1ncns1 + ClCl ⇌ OC(Cl)Oc1ncns1 + Cl | -1.293 | -1.261 | 21.3 |
| OCOc1ncns1 ⇌ O=COc1ncns1 + [H][H] | 0.553 | 0.180 | -3.0 |
| OCOc1ncns1 + O[N+](=O)[O-] ⇌ O=[N+]([O-])c1nsc(OCO)n1 + O | -0.947 | -0.895 | 15.1 |
| OCOc1ncns1 + ClCl ⇌ OCOc1nc(Cl)ns1 + Cl | -1.194 | -1.174 | 19.8 |
| COc1ccc(O)nc1 + O[N+](=O)[O-] ⇌ COc1cnc(O)c([N+](=O)[O-])c1 + O | -1.205 | -1.128 | 19.1 |
| COc1ccc(O)nc1 + ClCl ⇌ Oc1ccc(OCCl)cn1 + Cl | -1.297 | -1.270 | 21.5 |
| COc1ccc(O)nc1 + O[N+](=O)[O-] ⇌ COc1cnc(O)cc1[N+](=O)[O-] + O | -0.976 | -0.928 | 15.7 |
| COc1ccc(O)nc1 + ClCl ⇌ COc1cnc(O)c(Cl)c1 + Cl | -1.160 | -1.140 | 19.3 |
| C=CCCC(N)=S + Br ⇌ CC(Br)CCC(N)=S | -0.953 | -0.456 | 7.7 |
| C=CCCC(N)=S + C ⇌ C=CC + CCC(N)=S | 0.130 | 0.034 | -0.6 |
| C=CCCC(N)=S + ClCl ⇌ C=CCC(Cl)C(N)=S + Cl | -1.316 | -1.276 | 21.6 |
| C=CCCC(N)=S + Br ⇌ NC(=S)CCCCBr | -0.761 | -0.270 | 4.6 |
| COC(Cl)CO ⇌ COC(Cl)C=O + [H][H] | 1.003 | 0.607 | -10.3 |
| COC(Cl)CO + C ⇌ CO + COC(C)Cl | 0.254 | 0.166 | -2.8 |
| COC(Cl)CO + ClCl ⇌ OCC(Cl)OCCl + Cl | -1.315 | -1.284 | 21.7 |
| COC(Cl)CO ⇌ COC=CO + Cl | 0.674 | 0.197 | -3.3 |
| NC(O)(F)CCl + C ⇌ CC(N)(O)F + CCl | 0.110 | 0.048 | -0.8 |
| NC(O)(F)CCl ⇌ NC(F)=CCl + O | 0.991 | 0.489 | -8.3 |
| NC(O)(F)CCl + ClCl ⇌ NC(O)(F)C(Cl)Cl + Cl | -1.093 | -1.057 | 17.9 |
| NC(O)(F)CCl + C ⇌ CCCl + NC(O)F | 0.277 | 0.170 | -2.9 |
| FCOCc1nnon1 + ClCl ⇌ FCOC(Cl)c1nnon1 + Cl | -1.180 | -1.150 | 19.4 |
| FCOCc1nnon1 + ClCl ⇌ FC(Cl)OCc1nnon1 + Cl | -1.333 | -1.298 | 21.9 |
| FCOCc1nnon1 + C ⇌ COCF + Cc1nnon1 | -0.014 | -0.113 | 1.9 |
| C#CCl + [H][H] ⇌ C=CCl | -2.156 | -1.821 | 30.8 |
| CC(=O)ON1CCCC1 + ClCl ⇌ O=C(CCl)ON1CCCC1 + Cl | -0.980 | -0.929 | 15.7 |
| CC(=O)ON1CCCC1 + ClCl ⇌ CC(=O)ON1CCC(Cl)C1 + Cl | -1.302 | -1.267 | 21.4 |
| CC(=O)ON1CCCC1 + C ⇌ CC + O=CON1CCCC1 | 0.371 | 0.349 | -5.9 |